**Computed enthalpies of isomers (gas phase, 298.15 K, ±1 kJ/mol)**

C7H5NO4

{"isomer": "O=[N+]([O-])c1ccc(/C=[O+]\\[O-])cc1", "relative_enthalpy_kj_per_mol": 0}
{"isomer": "O=[N+]([O-])c1ccc(/C=[O+]/[O-])cc1", "relative_enthalpy_kj_per_mol": 4}

C12H17OP

{"isomer": "COCc1cccc(/C=C/P(C)C)c1", "relative_enthalpy_kj_per_mol": 0}
{"isomer": "COCc1cccc(/C=C\\P(C)C)c1", "relative_enthalpy_kj_per_mol": 8}